Computed geometry and vibrations (isolated molecules, Å, at the energy minimum)

CC(C)c1cc(=O)c2ccccc2o1, C12H12O2

Harmonic vibrations (cm^-1): 42, 70, 128, 153, 161, 219, 235, 250, 278, 296, 327, 426, 438, 451, 514, 536, 544, 614, 663, 681, 704, 751, 773, 790, 865, 869, 886, 890, 938, 970, 978, 982, 1008, 1043, 1087, 1107, 1136, 1140, 1162, 1172, 1220, 1252, 1269, 1322, 1343, 1356, 1371, 1402, 1408, 1429, 1495, 1499, 1503, 1510, 1512, 1521, 1624, 1661, 1678, 1722, 3042, 3043, 3066, 3122, 3124, 3124, 3129, 3191, 3201, 3211, 3216, 3217
Zero-point energy: 557 kJ/mol
Entropy at 298.15 K (vibrations below 60 cm^-1 counted as 60): 451.7 J/(mol K)
Rotational constants (GHz): 1.219, 0.515, 0.393

26
C12H12O2
C 1.9662 -0.2739 1.4713
C 1.2536 0.3317 3.7011
H -0.8082 0.9395 3.8855
C -0.8269 -0.1920 -2.3021
H -1.2187 -2.3178 -2.0677
H 1.4869 0.4602 4.7478
O -2.5881 1.1016 2.0675
H 0.4833 -1.9145 -2.3160
C -0.0167 0.5991 3.2329
C -0.3216 0.4358 1.8761
C -1.6730 0.7164 1.3546
H -0.6449 -1.8500 -3.6719
H -0.0613 1.7725 -2.8347
C -0.5360 -1.6613 -2.6048
C -0.7724 0.0662 -0.8283
C 2.2452 -0.1061 2.8141
H 1.1681 0.5056 -2.7646
H 0.0445 0.5689 -4.1238
H 3.2405 -0.3150 3.1793
H -2.7624 0.6730 -0.5400
C 0.6782 0.0004 1.0136
C 0.1402 0.7243 -3.0501
O 0.4603 -0.1831 -0.3227
H 2.7153 -0.6111 0.7702
H -1.8469 0.0386 -2.6122
C -1.8054 0.4910 -0.0750

C=C(/C=C/B(O)O)P(C)C, C6H12BO2P

Harmonic vibrations (cm^-1): 40, 56, 85, 113, 162, 171, 187, 206, 242, 265, 277, 333, 417, 454, 491, 510, 542, 571, 631, 651, 695, 712, 732, 830, 853, 872, 889, 924, 928, 967, 983, 1014, 1023, 1034, 1221, 1278, 1314, 1328, 1338, 1376, 1426, 1440, 1466, 1472, 1478, 1485, 1620, 1660, 3028, 3032, 3116, 3117, 3119, 3130, 3137, 3137, 3139, 3236, 3864, 3898
Zero-point energy: 465 kJ/mol
Entropy at 298.15 K (vibrations below 60 cm^-1 counted as 60): 463.0 J/(mol K)
Rotational constants (GHz): 2.248, 0.513, 0.448

22
C6H12BO2P
H -1.9352 3.4351 0.5452
H -2.1063 -0.5837 0.1302
H -1.2611 3.0352 -1.0454
C 0.6664 -1.4779 0.6897
C 1.0097 -0.6285 -0.2959
C 0.5557 0.7569 -0.4509
H 0.3765 -3.4117 2.4448
H -0.0054 -1.1167 1.4649
B 1.2355 -2.9223 0.7590
O 2.0589 -3.3628 -0.2333
H 1.9490 1.1246 -1.9904
H -0.2211 3.6953 0.2397
H -2.2684 0.6699 -1.1136
C -2.1919 0.4873 -0.0415
H 1.6994 -0.9788 -1.0589
P -0.7435 1.3596 0.6879
O 0.9503 -3.7899 1.7796
H -3.0982 0.8418 0.4489
C 1.1532 1.5283 -1.3759
C -1.0627 3.0381 0.0270
H 0.8872 2.5622 -1.5369
H 2.3517 -4.2621 -0.0743

FC(F)(F)O[C@H]1C[C@H]2CCNC[C@@H]2C1, C9H14F3NO

Harmonic vibrations (cm^-1): 26, 40, 71, 148, 182, 197, 250, 292, 329, 350, 388, 440, 453, 474, 500, 510, 580, 616, 634, 648, 692, 792, 804, 840, 884, 902, 915, 938, 955, 980, 1016, 1037, 1058, 1092, 1102, 1137, 1148, 1149, 1174, 1178, 1182, 1210, 1219, 1256, 1266, 1281, 1302, 1312, 1322, 1329, 1331, 1345, 1350, 1370, 1397, 1415, 1427, 1432, 1484, 1488, 1489, 1500, 1505, 1512, 2925, 2933, 2976, 3023, 3036, 3047, 3055, 3078, 3086, 3089, 3095, 3118, 3126, 3544
Zero-point energy: 615 kJ/mol
Entropy at 298.15 K (vibrations below 60 cm^-1 counted as 60): 455.4 J/(mol K)
Rotational constants (GHz): 1.912, 0.309, 0.288

28
C9H14F3NO
C -2.4483 -0.2851 -3.1087
F -3.2765 0.5995 -2.5328
N 1.8392 1.4092 1.8886
H -0.1085 -1.0660 1.3229
F -2.3014 0.0534 -4.3779
C 0.0725 -1.3398 -0.7956
H -1.9520 0.5674 0.5559
H 1.5913 -0.3928 3.0023
C 0.4309 1.5726 1.5352
H 0.2333 2.6329 1.3762
H -1.5466 1.5382 -0.8572
H 0.7873 -1.1111 -1.5883
H 2.6384 -0.5096 0.1413
H -2.1070 -1.2337 -0.9010
C 0.5316 -0.7003 0.5077
H -0.2480 1.2169 2.3281
O -1.2452 -0.3232 -2.5361
H 0.8441 1.1490 -0.5015
C 0.1787 0.7666 0.2797
H 2.2238 -1.8855 1.1711
C 1.9767 -0.8473 0.9419
C 2.1931 0.0219 2.1779
F -3.0800 -1.4673 -3.0656
H -0.0512 -2.4203 -0.7510
H 2.0672 1.9920 2.6816
H 3.2375 -0.0052 2.4858
C -1.2405 -0.6112 -1.1150
C -1.2406 0.6787 -0.2656

FC(F)(F)O[C@H]1C[C@@H]2CCNC[C@H]2C1, C9H14F3NO

Harmonic vibrations (cm^-1): 24, 40, 70, 148, 180, 198, 252, 290, 329, 353, 383, 442, 454, 472, 502, 507, 584, 614, 634, 650, 693, 794, 801, 842, 891, 906, 915, 928, 955, 974, 1013, 1043, 1055, 1094, 1117, 1126, 1143, 1147, 1172, 1178, 1181, 1214, 1220, 1258, 1264, 1279, 1301, 1315, 1325, 1330, 1331, 1336, 1354, 1371, 1397, 1414, 1427, 1433, 1484, 1486, 1490, 1499, 1505, 1512, 2932, 2937, 2984, 3016, 3034, 3047, 3055, 3077, 3084, 3087, 3098, 3119, 3126, 3545
Zero-point energy: 615 kJ/mol
Entropy at 298.15 K (vibrations below 60 cm^-1 counted as 60): 455.5 J/(mol K)
Rotational constants (GHz): 1.898, 0.310, 0.289

28
C9H14F3NO
C -0.8022 2.1844 1.9347
H -0.6008 3.0573 2.5545
H -1.7902 2.3265 1.4689
H 0.1040 -2.5462 0.4389
C 0.2399 2.0658 0.8260
H -2.0857 -0.1933 1.5979
H -1.3998 1.1248 3.5690
H 0.8576 0.8586 -1.9638
C -1.0919 -0.2294 2.0733
C -0.1847 -1.5806 0.0284
C -0.0235 0.7852 0.0589
H 1.2380 2.0324 1.2696
C 0.9603 0.3383 -1.0144
H -1.0211 0.8551 -0.3952
C 0.6530 -1.7899 -3.4421
F 1.3299 -2.9349 -3.2720
H 1.6083 -1.7467 -1.2147
H 1.9840 0.4830 -0.6615
N -0.7671 1.0013 2.7913
H -1.0890 -1.0562 2.7840
H 0.1883 2.9400 0.1744
F 1.5665 -0.8629 -3.7671
C 0.6862 -1.1712 -1.1704
C -0.0425 -0.4164 0.9988
F -0.1606 -1.9457 -4.4725
O -0.0718 -1.4576 -2.3741
H 0.9327 -0.4679 1.4962
H -1.2178 -1.6541 -0.3170

NC(=O)c1ccccc1NC(=O)[C@@H]1OC[C@@H](CCO)CO1, C14H18N2O5

Harmonic vibrations (cm^-1): 11, 24, 37, 45, 50, 89, 100, 111, 133, 171, 193, 207, 244, 253, 261, 268, 295, 319, 327, 373, 380, 404, 417, 422, 478, 502, 513, 540, 557, 564, 570, 631, 662, 706, 718, 746, 773, 794, 807, 817, 850, 881, 900, 918, 922, 936, 976, 989, 1010, 1012, 1028, 1033, 1069, 1089, 1092, 1097, 1120, 1125, 1141, 1156, 1170, 1181, 1193, 1220, 1249, 1264, 1266, 1279, 1310, 1314, 1321, 1323, 1335, 1364, 1377, 1390, 1400, 1406, 1407, 1425, 1461, 1478, 1488, 1501, 1506, 1513, 1529, 1577, 1622, 1635, 1653, 1735, 1766, 2977, 2982, 2992, 3004, 3021, 3043, 3048, 3072, 3110, 3167, 3186, 3193, 3211, 3254, 3468, 3600, 3734, 3857
Zero-point energy: 840 kJ/mol
Entropy at 298.15 K (vibrations below 60 cm^-1 counted as 60): 604.6 J/(mol K)
Rotational constants (GHz): 0.615, 0.148, 0.130

39
C14H18N2O5
H -3.3178 -1.4164 -0.6419
C 4.9338 0.2957 -0.1803
C -4.2998 0.6957 0.8230
O -1.2924 -1.3487 -0.2352
C -0.9724 -0.5703 -1.3499
O -1.0548 0.7999 -1.0737
H -1.6317 -0.8278 -2.1897
H 5.5244 0.8492 0.5364
H 2.8242 -1.5704 -2.8072
H -2.3389 2.2260 -0.4554
H 4.3770 0.6373 2.3273
H -4.9642 0.2280 0.0915
N 1.3802 -0.1891 -1.0416
C -2.8482 0.3475 0.5068
C -4.7569 0.3125 2.2132
C 4.8034 -1.1088 -2.1103
H -3.0547 1.0108 -1.5344
C 3.5400 0.3635 -0.1109
H -5.0767 -1.3466 3.1898
C 2.8907 1.1293 0.9912
H 6.6512 -0.4616 -1.2150
C 0.4639 -0.9177 -1.7322
H 5.2835 -1.6841 -2.8892
C -2.6394 -1.1237 0.1710
C 3.4184 -1.0480 -2.0774
N 3.6245 1.2691 2.1309
H 3.1461 1.6875 2.9087
C 5.5727 -0.4305 -1.1719
O 0.6886 -1.7885 -2.5495
H 1.0218 0.5280 -0.4182
H -2.8220 -1.7673 1.0234
C 2.7683 -0.2991 -1.0894
O 1.7774 1.6301 0.8988
H -4.4332 1.7769 0.7241
H -5.7622 0.7052 2.3865
H -4.0852 0.7531 2.9567
H -2.2121 0.5961 1.3608
O -4.7549 -1.1061 2.3201
C -2.3725 1.1634 -0.6867

CC(=O)NCN[C@H]1CC[C@H](C#Cc2ccccc2)[C@H](C(F)F)C1, C18H22F2N2O

Harmonic vibrations (cm^-1): 11, 17, 26, 30, 39, 48, 59, 66, 86, 88, 114, 116, 176, 178, 208, 242, 256, 290, 321, 342, 360, 388, 404, 408, 416, 428, 430, 473, 511, 533, 539, 570, 598, 606, 630, 637, 648, 660, 703, 716, 740, 769, 792, 809, 837, 859, 872, 896, 911, 935, 953, 980, 990, 994, 1001, 1006, 1017, 1027, 1048, 1051, 1058, 1075, 1081, 1097, 1098, 1110, 1122, 1157, 1162, 1173, 1181, 1190, 1196, 1234, 1258, 1270, 1284, 1289, 1307, 1313, 1331, 1334, 1353, 1361, 1375, 1382, 1390, 1396, 1400, 1407, 1415, 1422, 1436, 1476, 1477, 1480, 1482, 1490, 1496, 1512, 1516, 1530, 1549, 1620, 1649, 1751, 2294, 2989, 3021, 3028, 3050, 3054, 3055, 3065, 3076, 3078, 3082, 3100, 3119, 3131, 3149, 3160, 3182, 3189, 3197, 3204, 3210, 3513, 3652
Zero-point energy: 988 kJ/mol
Entropy at 298.15 K (vibrations below 60 cm^-1 counted as 60): 664.6 J/(mol K)
Rotational constants (GHz): 0.386, 0.118, 0.113

45
C18H22F2N2O
C -0.9764 -0.0600 -1.7208
H 5.8756 -4.6118 0.8462
C -2.6851 2.9570 -0.1623
H 3.8138 -5.8073 1.5094
C 0.0844 -2.1071 -0.7595
H -2.9462 4.0771 1.6339
C -1.6361 -0.4253 1.0997
C -1.3990 0.9726 0.5339
C 3.7483 -4.8777 0.9620
H -3.6904 3.2395 -0.4682
H -0.2823 1.8886 -1.0789
C 2.4065 -3.1579 -0.0769
H -2.2731 -2.3903 0.4700
O -0.1468 4.1017 0.2101
C 3.5763 -2.4861 -0.4505
C -0.4480 0.8977 -0.6593
H -1.6373 -2.0992 -1.9270
H -0.3639 -0.8605 -3.6593
F 1.2022 -0.1369 -2.6823
C 2.5029 -4.3594 0.6324
H 3.4962 -1.5596 -1.0014
H 0.5209 0.5443 -0.3024
C -0.1237 -0.0521 -2.9672
C 4.9078 -4.2056 0.5889
H -0.2284 4.5943 2.9845
N -2.2786 3.8384 0.9236
H -3.1152 -1.0640 -0.3319
H -0.6940 -0.7966 1.5079
C -1.1785 -1.4774 -1.1523
H 5.7159 -2.4855 -0.4113
C -1.0161 4.3406 1.0290
H -2.3455 -0.3742 1.9302
F -0.2992 1.1261 -3.6318
N -2.6890 1.5437 0.1345
C -2.1452 -1.3969 0.0401
H -1.9618 0.2851 -2.0436
H -0.1117 6.0196 1.9592
H -1.6696 5.5809 2.6963
C -0.7572 5.1952 2.2460
H -0.9213 1.5858 1.3077
H 1.5987 -4.8774 0.9188
H -3.3772 1.3482 0.8509
C 1.1323 -2.6096 -0.4258
H -2.0029 3.1522 -0.9849
C 4.8180 -3.0102 -0.1174